## Reaction enthalpies from bond strengths (calculated, gas phase, 298.15 K, bond dissociation enthalpies in kcal/mol, from a machine-learned potential, ±0.5 kcal/mol)

O=C(O)c1ccccc1C1CC1 + hydrogen, [H][H] -> O=Cc1ccccc1C1CC1 + water, O; broken C-O in O=C(O)c1ccccc1C1CC1 107.7, H-H in hydrogen, [H][H] 104.1; formed C-H in O=Cc1ccccc1C1CC1 90.1, O-H in water, O 118.6; ΔH 211.8 - 208.7 = 3.1 kcal/mol

O=C(O)c1ccccc1O + hydrogen, [H][H] -> water, O + O=Cc1ccccc1O; broken O-C in O=C(O)c1ccccc1O 111.0, H-H in hydrogen, [H][H] 104.1; formed O-H in water, O 118.6, C-H in O=Cc1ccccc1O 93.1; ΔH 215.1 - 211.7 = 3.4 kcal/mol